# Bond strengths, computed (gas phase, 298.15 K, ±2 kJ/mol)

## COC(=O)CC(O)OC

bond  radicals formed                          bond dissociation enthalpy (kJ/mol)
O-H   COC(=O)CC([O])OC + hydrogen atom, [H]    454
C-O   methoxy radical, C[O] + COC(O)C[C]=O     427
C-H   [CH2]OC(=O)CC(O)OC + hydrogen atom, [H]  426
C-O   CO[CH]CC(=O)OC + hydroxyl radical, [OH]  425
C-H   COC(=O)[CH]C(O)OC + hydrogen atom, [H]   411
C-H   [CH2]OC(O)CC(=O)OC + hydrogen atom, [H]  407
C-C   CO[C]=O + [CH2]C(O)OC                    405
C-H   CO[C](O)CC(=O)OC + hydrogen atom, [H]    398
C-O   COC(=O)C[CH]O + methoxy radical, C[O]    377
C-O   methyl radical, [CH3] + COC(O)CC([O])=O  376
C-C   [CH2]C(=O)OC + CO[CH]O                   366
C-O   COC(=O)CC([O])O + methyl radical, [CH3]  362

## COc1ccc2cccc(Cl)c2c1

bond  radicals formed                                bond dissociation enthalpy (kJ/mol)
C-H   COc1[c]cc2cccc(Cl)c2c1 + hydrogen atom, [H]    479
C-H   COc1ccc2cc[c]c(Cl)c2c1 + hydrogen atom, [H]    478
C-H   COc1[c]c2c(Cl)cccc2cc1 + hydrogen atom, [H]    476
C-H   COc1ccc2[c]ccc(Cl)c2c1 + hydrogen atom, [H]    475
C-H   COc1c[c]c2cccc(Cl)c2c1 + hydrogen atom, [H]    474
C-H   COc1ccc2c[c]cc(Cl)c2c1 + hydrogen atom, [H]    474
C-O   methoxy radical, C[O] + Clc1cccc2cc[c]cc12     433
C-H   [CH2]Oc1ccc2cccc(Cl)c2c1 + hydrogen atom, [H]  411
C-Cl  COc1ccc2ccc[c]c2c1 + chlorine atom, [Cl]       409
C-O   methyl radical, [CH3] + [O]c1ccc2cccc(Cl)c2c1  270

## CS(=O)(=O)c1ccccc1N

bond  radicals formed                               bond dissociation enthalpy (kJ/mol)
C-H   CS(=O)(=O)c1[c]cccc1N + hydrogen atom, [H]    480
C-H   CS(=O)(=O)c1c[c]ccc1N + hydrogen atom, [H]    478
C-H   CS(=O)(=O)c1ccc[c]c1N + hydrogen atom, [H]    475
C-H   CS(=O)(=O)c1cc[c]cc1N + hydrogen atom, [H]    471
C-N   CS(=O)(=O)c1[c]cccc1 + amino radical, [NH2]   459
C-H   [CH2]S(=O)(=O)c1ccccc1N + hydrogen atom, [H]  437
N-H   CS(=O)(=O)c1ccccc1[NH] + hydrogen atom, [H]   404
C-S   C[S](=O)=O + Nc1[c]cccc1                      366
C-S   methyl radical, [CH3] + Nc1ccccc1[S](=O)=O    305

## CC(=O)OCC(C#N)CO

bond  radicals formed                               bond dissociation enthalpy (kJ/mol)
C-C   CC(=O)OC[CH]CO + [C]#N                        501
O-H   CC(=O)OCC(C#N)C[O] + hydrogen atom, [H]       458
C-O   acetyl radical, C[C]=O + N#CC(C[O])CO         426
C-H   CC(=O)O[CH]C(C#N)CO + hydrogen atom, [H]      426
C-H   [CH2]C(=O)OCC(C#N)CO + hydrogen atom, [H]     413
C-O   [CH2]C(C#N)COC(C)=O + hydroxyl radical, [OH]  410
C-C   methyl radical, [CH3] + N#CC(CO)CO[C]=O       407
C-H   CC(=O)OCC(C#N)[CH]O + hydrogen atom, [H]      407
C-H   CC(=O)OC[C](C#N)CO + hydrogen atom, [H]       386
C-O   CC([O])=O + [CH2]C(C#N)CO                     383
C-C   [CH2]OC(C)=O + N#C[CH]CO                      355
C-C   CC(=O)OC[CH]C#N + [CH2]O                      347

## FCC=Cc1cccc(Br)c1

bond  radicals formed                            bond dissociation enthalpy (kJ/mol)
C-C   [CH]=CCF + Brc1c[c]ccc1                    490
C-H   FCC=Cc1cc[c]c(Br)c1 + hydrogen atom, [H]   479
C-H   FCC=Cc1[c]c(Br)ccc1 + hydrogen atom, [H]   473
C-H   FCC=Cc1c[c]cc(Br)c1 + hydrogen atom, [H]   472
C-H   FCC=Cc1[c]ccc(Br)c1 + hydrogen atom, [H]   471
C-H   FC[C]=Cc1cccc(Br)c1 + hydrogen atom, [H]   460
C-H   FCC=[C]c1cccc(Br)c1 + hydrogen atom, [H]   438
C-C   [CH2]F + [CH]=Cc1cccc(Br)c1                428
C-F   fluorine atom, [F] + [CH2]C=Cc1cccc(Br)c1  388
C-Br  FCC=Cc1c[c]ccc1 + bromine atom, [Br]       343
C-H   F[CH]C=Cc1cccc(Br)c1 + hydrogen atom, [H]  334

## 3-nitropyridine, O=[N+]([O-])c1cccnc1

bond  radicals formed                              bond dissociation enthalpy (kJ/mol)
C-H   O=[N+]([O-])c1[c]ccnc1 + hydrogen atom, [H]  482
C-H   O=[N+]([O-])c1c[c]cnc1 + hydrogen atom, [H]  477
C-H   O=[N+]([O-])c1[c]nccc1 + hydrogen atom, [H]  457
C-H   O=[N+]([O-])c1cc[c]nc1 + hydrogen atom, [H]  453
C-N   O=[N+][O-] + [c]1cccnc1                      300

## COC(C)(C)CCN

bond  radicals formed                         bond dissociation enthalpy (kJ/mol)
C-H   [CH2]C(C)(CCN)OC + hydrogen atom, [H]   427
N-H   COC(C)(C)CC[NH] + hydrogen atom, [H]    418
C-H   COC(C)(C)[CH]CN + hydrogen atom, [H]    416
C-H   [CH2]OC(C)(C)CCN + hydrogen atom, [H]   402
C-H   COC(C)(C)C[CH]N + hydrogen atom, [H]    378
C-O   methoxy radical, C[O] + C[C](C)CCN      357
C-N   [CH2]CC(C)(C)OC + amino radical, [NH2]  356
C-C   CO[C](C)C + [CH2]CN                     356
C-C   CO[C](C)CCN + methyl radical, [CH3]     355
C-C   [CH2]C(C)(C)OC + [CH2]N                 345
C-O   methyl radical, [CH3] + CC(C)([O])CCN   342

## C#CCOc1cccc(N(C)C)c1

bond  radicals formed                                bond dissociation enthalpy (kJ/mol)
C-H   [C]#CCOc1cccc(N(C)C)c1 + hydrogen atom, [H]    557
C-C   [C]#C + [CH2]Oc1cccc(N(C)C)c1                  500
C-H   C#CCOc1[c]ccc(N(C)C)c1 + hydrogen atom, [H]    476
C-H   C#CCOc1c[c]cc(N(C)C)c1 + hydrogen atom, [H]    469
C-H   C#CCOc1cc[c]c(N(C)C)c1 + hydrogen atom, [H]    469
C-H   C#CCOc1[c]c(N(C)C)ccc1 + hydrogen atom, [H]    465
C-O   C#CC[O] + CN(C)c1c[c]ccc1                      426
C-N   C#CCOc1c[c]ccc1 + C[N]C                        395
C-H   C#CCOc1cccc(N([CH2])C)c1 + hydrogen atom, [H]  377
C-H   C#C[CH]Oc1cccc(N(C)C)c1 + hydrogen atom, [H]   359
C-N   C#CCOc1cccc([N]C)c1 + methyl radical, [CH3]    290
C-O   C#C[CH2] + CN(C)c1cccc([O])c1                  216